# Conformers of CP(C)/N=C/C=C\C1CCC1 (computed, gas phase, atoms numbered as in the SMILES, hydrogens last, from a machine-learned potential, ±0.1 kcal/mol)

conformer	shape	relative energy (kcal/mol)
1	C1-P2-N4-C5 121°; N4-C5-C6-C7 178°; C6-C7-C8-C9 130°	0.00
2	C1-P2-N4-C5 -131°; N4-C5-C6-C7 19°; C6-C7-C8-C9 159°	1.93
3	C1-P2-N4-C5 131°; N4-C5-C6-C7 -178°; C6-C7-C8-C9 179°	2.07
4	C1-P2-N4-C5 78°; N4-C5-C6-C7 176°; C6-C7-C8-C9 -74°	2.52